Calculated positions (pm) and forces (nN, ±0.014), one bond to hydrogen stretched or pressed. Atoms in the order of the SMILES, hydrogens last

molecule                                 bond    relaxed length (pm)  length (pm)  force on H, away from its neighbour (nN)  energy above the relaxed shape (zJ)
O[C@@H](F)CCF                            C4–H9   109.0                95.9         10.174                                    58
CC[C@@H]1CC[C@@H]1N                      C4–H14  108.9                119.8        -4.205                                    25
C[S@@](=O)[C@@H]1O[C@H]1C1CCC1           C9–H20  108.7                95.6         10.254                                    58
CC(C)(C)c1ccc(OP(=O)(O)O)cc1             C6–H25  107.9                129.5        -6.806                                    90
C[S@@](=O)C[SiH2]c1ccc([N+](=O)[O-])cc1  C1–H17  108.8                100.1        6.057                                     24
O=[N+]([O-])/C=C\c1cccc(CF)c1            C8–H17  108.0                140.5        -7.662                                    167

**O[C@@H](F)CCF**

12
positions, forces
O 21.9 38.4 186.0 0.012 -0.057 -0.009
C -56.5 -36.1 101.6 -0.184 0.120 -0.095
F -174.2 32.8 72.9 -0.029 0.007 0.053
C 8.8 -70.3 -31.1 -8.344 4.538 -1.661
C 32.3 50.3 -118.6 -0.213 0.113 -0.016
F 121.9 137.7 -55.4 0.022 -0.007 0.015
H 68.4 104.8 134.1 0.009 0.033 -0.021
H -86.3 -125.2 156.3 0.005 -0.018 0.014
H 91.6 -115.6 -13.9 8.792 -4.795 1.795
H -56.5 -138.8 -85.2 -0.134 0.081 -0.028
H -59.5 105.9 -135.6 0.037 0.002 -0.023
H 77.0 22.2 -213.6 0.027 -0.016 -0.023

**CC[C@@H]1CC[C@@H]1N**

20
positions, forces
C 35.5 -187.7 -156.6 -0.033 -0.051 0.017
C 75.6 -79.2 -57.6 0.017 0.031 -0.024
C -38.1 -41.2 35.5 -0.102 -0.035 0.102
C -144.9 48.8 -31.3 -3.418 -0.518 1.516
C -74.0 172.3 28.6 -0.093 0.036 0.056
C -6.3 79.1 130.2 -0.041 -0.031 -0.008
N 127.6 113.9 171.6 0.086 -0.002 -0.058
H -48.0 -155.3 -218.8 0.000 0.002 0.008
H 118.1 -213.9 -222.6 0.011 0.005 -0.016
H 4.5 -278.1 -104.1 0.009 0.030 -0.015
H 109.9 9.2 -112.3 -0.001 -0.014 0.010
H 160.8 -113.8 1.7 -0.032 0.013 -0.011
H -75.7 -131.0 85.1 0.021 0.008 -0.005
H -253.6 32.4 16.2 3.806 0.578 -1.692
H -152.7 43.6 -139.8 -0.156 -0.024 0.085
H -0.3 213.6 -40.5 -0.043 -0.036 -0.002
H -134.9 253.6 67.4 0.031 -0.013 -0.012
H -68.1 71.1 219.7 0.000 -0.002 -0.010
H 190.9 113.2 92.5 -0.047 0.009 0.079
H 163.6 48.1 239.4 -0.017 0.013 -0.019

**C[S@@](=O)[C@@H]1O[C@H]1C1CCC1**

22
positions, forces
C -263.2 70.2 260.7 -0.016 0.022 -0.016
S -151.0 188.4 185.5 0.018 -0.024 -0.001
O -38.5 206.8 279.9 -0.013 0.004 -0.004
C -95.0 74.9 56.7 0.024 0.009 0.002
O -37.3 -46.6 100.2 -0.003 -0.010 0.003
C 48.5 53.4 41.2 -0.037 0.019 -0.041
C 109.5 18.8 -90.6 0.024 0.021 0.062
C 211.7 -97.5 -94.1 0.021 0.129 0.011
C 153.7 -137.3 -231.5 1.040 9.608 1.873
C 26.2 -57.8 -195.5 0.013 0.122 -0.001
H -305.7 118.4 348.3 0.000 0.004 0.013
H -341.9 45.1 189.6 0.000 -0.003 -0.006
H -205.6 -17.7 288.6 0.014 -0.016 0.016
H -162.4 68.7 -28.4 -0.006 0.001 0.003
H 111.7 101.7 115.0 0.007 0.003 0.019
H 153.2 109.0 -134.1 -0.015 -0.024 0.008
H 186.8 -171.4 -18.0 0.002 -0.015 -0.025
H 317.5 -72.8 -87.7 -0.035 0.007 0.008
H 208.2 -89.4 -312.6 0.023 0.169 0.030
H 144.2 -230.5 -250.6 -1.073 -10.006 -1.968
H -46.8 -121.9 -146.0 0.005 -0.019 -0.017
H -22.5 -0.1 -273.9 0.005 -0.005 0.030

**CC(C)(C)c1ccc(OP(=O)(O)O)cc1**

30
positions, forces
C 315.5 -36.3 -45.0 0.083 0.042 -0.038
C 205.0 54.2 -98.8 0.050 0.021 -0.047
C 231.5 197.0 -49.9 0.014 -0.029 0.002
C 210.8 51.3 -252.0 0.056 -0.023 0.040
C 66.7 10.0 -52.4 0.351 -0.234 0.136
C 46.3 -99.9 30.9 4.608 -3.263 1.904
C -81.3 -137.9 72.3 0.224 -0.222 0.154
C -190.0 -63.6 29.9 0.078 0.038 -0.042
O -320.2 -99.3 65.2 0.020 -0.009 -0.028
P -362.7 -107.1 216.8 -0.019 -0.055 0.073
O -293.4 -202.3 302.4 -0.011 0.027 -0.030
O -351.8 43.7 261.8 0.003 0.018 0.001
O -517.6 -131.6 201.4 0.018 0.010 -0.015
C -174.0 46.2 -53.2 -0.056 -0.005 0.016
C -46.3 81.7 -93.7 -0.040 -0.045 0.045
H 318.5 -35.7 64.0 0.011 0.009 -0.010
H 411.9 -0.7 -81.1 0.011 0.029 -0.026
H 303.2 -139.3 -78.7 0.011 0.030 -0.005
H 330.2 230.1 -82.6 0.005 0.004 -0.014
H 157.8 267.0 -88.9 -0.005 0.006 -0.008
H 228.2 201.6 59.0 -0.007 0.002 0.026
H 309.2 83.8 -286.2 -0.015 -0.001 0.003
H 136.3 117.1 -296.2 -0.029 0.028 -0.021
H 193.2 -49.6 -289.3 -0.012 -0.012 -0.006
H 147.0 -170.2 72.0 -5.356 3.634 -2.107
H -96.3 -222.7 137.4 -0.014 0.016 -0.011
H -324.1 50.4 353.6 0.000 0.000 0.000
H -541.0 -219.8 231.4 0.001 -0.003 0.001
H -260.8 102.1 -84.8 0.001 0.005 -0.004
H -34.8 167.6 -158.4 0.021 -0.017 0.011

**C[S@@](=O)C[SiH2]c1ccc([N+](=O)[O-])cc1**

25
positions, forces
C 204.4 -101.1 -158.6 2.642 -3.628 -3.588
S 84.1 -216.7 -225.2 0.015 -0.104 -0.106
O 16.6 -280.8 -108.8 0.003 0.010 0.020
C -33.6 -94.4 -286.0 -0.005 0.006 0.007
Si -165.5 -57.2 -155.3 -0.006 0.010 -0.009
C -96.6 12.2 3.9 0.036 0.026 0.018
C -54.5 -70.6 109.0 0.024 0.050 -0.005
C -4.0 -16.7 226.6 -0.017 -0.017 -0.015
C 4.9 121.2 237.7 -0.011 0.015 -0.020
N 59.5 178.9 361.5 -0.006 0.040 -0.032
O 91.9 101.7 450.4 0.017 -0.031 0.040
O 69.4 300.5 367.6 -0.006 0.001 0.003
C -35.7 206.8 136.8 0.010 0.051 -0.002
C -87.1 151.1 20.3 -0.005 -0.058 0.005
H 251.9 -48.6 -241.4 0.031 -0.080 -0.032
H 278.1 -160.5 -105.2 0.050 -0.085 -0.066
H 159.4 -37.2 -96.1 -2.763 3.855 3.768
H -83.4 -138.0 -372.8 0.010 0.010 0.008
H 19.0 -4.7 -318.8 -0.007 0.005 -0.001
H -247.7 50.0 -215.8 -0.004 0.003 0.000
H -249.1 -175.5 -131.9 -0.001 -0.010 0.002
H -58.8 -177.9 97.0 -0.005 -0.029 0.009
H 28.6 -79.0 308.3 0.005 -0.016 0.004
H -27.4 313.6 150.2 -0.002 -0.041 0.004
H -120.8 217.1 -58.5 -0.002 0.012 -0.011

**O=[N+]([O-])/C=C\c1cccc(CF)c1**

21
positions, forces
O 5.8 255.0 115.4 0.018 -0.011 -0.012
N 31.6 212.1 226.8 -0.057 0.036 0.035
O -20.7 250.2 330.9 0.029 -0.017 -0.013
C 133.9 109.7 242.0 -0.019 -0.035 -0.085
C 157.3 10.9 155.4 0.027 0.042 0.060
C 89.0 -26.6 31.1 -0.180 -0.005 -0.098
C 164.8 -85.2 -70.5 0.499 -0.256 -0.341
C 104.9 -124.1 -189.4 3.611 -2.680 -4.766
C -31.8 -106.8 -207.8 0.199 -0.267 -0.507
C -108.9 -51.5 -105.9 0.119 0.019 0.137
C -256.6 -30.4 -122.9 0.012 -0.018 -0.094
F -306.1 -108.8 -225.6 0.008 0.019 0.030
C -48.6 -12.2 12.9 -0.020 0.015 0.017
H 186.9 121.2 335.0 0.021 -0.002 0.030
H 240.3 -52.9 183.5 0.013 -0.019 -0.010
H 271.0 -99.9 -56.0 -0.031 0.024 0.021
H 182.4 -181.9 -291.3 -4.224 3.152 5.562
H -79.3 -137.8 -299.6 -0.024 0.010 0.009
H -310.2 -56.6 -31.9 -0.003 -0.002 0.021
H -278.1 73.5 -148.1 0.000 -0.002 0.000
H -109.7 28.7 92.3 0.001 -0.002 -0.001